Geometry and vibrations of C1CC[C@H]2CCCCO[C@H]2CC1, C11H20O, computed (gas phase, Å, at the energy minimum)

Harmonic vibrations (cm^-1): 86, 113, 138, 196, 236, 260, 292, 304, 317, 344, 378, 428, 465, 503, 541, 585, 663, 739, 779, 801, 828, 844, 869, 887, 923, 941, 971, 981, 990, 1018, 1038, 1060, 1073, 1095, 1099, 1134, 1139, 1161, 1180, 1209, 1213, 1232, 1236, 1250, 1289, 1300, 1308, 1313, 1330, 1347, 1365, 1367, 1380, 1384, 1392, 1393, 1400, 1403, 1405, 1416, 1434, 1488, 1489, 1489, 1494, 1496, 1503, 1506, 1512, 1518, 2965, 3003, 3010, 3012, 3016, 3021, 3024, 3026, 3029, 3040, 3045, 3060, 3062, 3065, 3066, 3069, 3074, 3081, 3088, 3095
Zero-point energy: 8.128 eV
Entropy at 298.15 K (vibrations below 60 cm^-1 counted as 60): 421.0 J/(mol K)
Rotational constants (GHz): 1.731, 0.681, 0.548

32
C1CC[C@H]2CCCCO[C@H]2CC1 C11H20O
H 1.56 -0.81 -0.13
H 0.41 0.11 3.59
H -0.97 -1.20 2.27
H -1.15 2.53 1.14
H 1.43 2.31 2.71
H -0.57 -0.36 -3.73
H 1.06 0.68 -1.95
C -0.53 -0.58 -2.66
H 0.85 -1.97 0.98
H -0.55 -2.88 -0.88
H -1.55 -0.82 -2.36
H 1.17 -3.17 -1.04
C 0.41 0.43 2.55
H 0.11 -2.57 -3.18
C 0.39 -1.78 -2.47
H 1.34 0.05 2.12
H -0.22 2.36 3.28
C -0.06 2.52 1.17
H -1.47 1.29 -0.47
C -0.47 0.84 -0.49
H -0.34 1.57 -2.47
C 0.42 1.96 2.50
H -1.67 0.37 1.97
C -0.54 -0.46 0.32
C 0.40 -2.39 -1.07
H 1.40 -1.48 -2.73
O 0.44 1.80 0.06
H -1.43 -0.98 -0.05
C -0.77 -0.22 1.82
H 0.28 3.55 1.06
C 0.65 -1.39 0.07
C -0.03 0.68 -1.94